**Computed vibrations (isolated molecules, harmonic)**

CC(=O)CCC(=O)C(=O)Cc1cccs1, C11H12O3S

Vibrational wavenumbers, cm⁻¹: 11, 22, 28, 47, 50, 79, 109, 120, 169, 222, 245, 268, 288, 363, 370, 427, 461, 488, 532, 546, 568, 588, 615, 668, 709, 722, 735, 761, 796, 851, 870, 883, 919, 922, 944, 982, 1011, 1035, 1061, 1087, 1098, 1134, 1189, 1203, 1215, 1250, 1273, 1301, 1315, 1380, 1396, 1401, 1415, 1444, 1455, 1466, 1475, 1476, 1487, 1575, 1763, 1768, 1778, 3043, 3048, 3056, 3079, 3092, 3115, 3122, 3143, 3165, 3214, 3228, 3255
Zero-point energy: 547 kJ/mol
Entropy at 298.15 K (vibrations below 60 cm^-1 counted as 60): 532.2 J/(mol K)
Rotational constants (GHz): 1.300, 0.248, 0.230

CC(=O)N[C@H](C#N)Cc1ccccc1, C11H12N2O

Vibrational wavenumbers, cm⁻¹: 14, 34, 44, 61, 82, 100, 152, 159, 248, 289, 350, 386, 408, 414, 458, 490, 516, 565, 602, 628, 632, 689, 717, 770, 807, 864, 870, 936, 942, 980, 991, 1008, 1010, 1019, 1044, 1051, 1061, 1106, 1149, 1174, 1202, 1216, 1236, 1268, 1286, 1330, 1353, 1369, 1383, 1408, 1477, 1486, 1494, 1495, 1534, 1541, 1632, 1655, 1753, 2296, 3058, 3061, 3092, 3118, 3136, 3164, 3166, 3181, 3189, 3198, 3210, 3632
Zero-point energy: 553 kJ/mol
Entropy at 298.15 K (vibrations below 60 cm^-1 counted as 60): 491.8 J/(mol K)
Rotational constants (GHz): 0.934, 0.546, 0.405

COC(=O)[C@H]1S[C@@H](SC)C[C@H]1COc1nccs1, C11H15NO3S3

Vibrational wavenumbers, cm⁻¹: 19, 30, 34, 44, 48, 77, 103, 122, 136, 157, 169, 172, 211, 226, 238, 256, 267, 297, 334, 366, 408, 421, 471, 492, 532, 571, 603, 623, 645, 699, 715, 731, 748, 760, 770, 806, 832, 878, 881, 897, 914, 937, 971, 986, 1011, 1028, 1038, 1073, 1081, 1130, 1144, 1167, 1185, 1196, 1198, 1217, 1228, 1248, 1265, 1277, 1313, 1331, 1347, 1351, 1355, 1374, 1404, 1422, 1474, 1479, 1485, 1494, 1494, 1497, 1507, 1528, 1570, 1779, 3048, 3059, 3068, 3070, 3074, 3074, 3106, 3131, 3142, 3149, 3151, 3155, 3185, 3233, 3269
Zero-point energy: 671 kJ/mol
Entropy at 298.15 K (vibrations below 60 cm^-1 counted as 60): 598.5 J/(mol K)
Rotational constants (GHz): 0.471, 0.176, 0.147

CN([C@@H]1C[C@@H]2CCCC[C@@H]2C1)[C@H]1SCCCN1C(F)(F)F, C15H25F3N2S

Vibrational wavenumbers, cm⁻¹: 23, 31, 46, 60, 73, 93, 138, 158, 176, 188, 203, 225, 253, 266, 270, 297, 319, 340, 354, 363, 373, 396, 408, 440, 452, 479, 491, 520, 554, 570, 608, 618, 638, 675, 688, 720, 768, 770, 780, 808, 830, 840, 871, 881, 914, 918, 926, 928, 964, 985, 1006, 1018, 1030, 1053, 1059, 1065, 1072, 1085, 1092, 1102, 1113, 1122, 1131, 1153, 1162, 1174, 1192, 1200, 1202, 1223, 1235, 1259, 1264, 1272, 1277, 1286, 1291, 1293, 1302, 1309, 1323, 1325, 1347, 1357, 1360, 1365, 1376, 1379, 1382, 1389, 1396, 1402, 1407, 1410, 1426, 1454, 1472, 1487, 1489, 1490, 1495, 1498, 1503, 1507, 1514, 1515, 1517, 2933, 2981, 3003, 3013, 3018, 3021, 3025, 3031, 3036, 3044, 3046, 3048, 3062, 3064, 3068, 3074, 3078, 3079, 3095, 3095, 3102, 3110, 3133, 3152, 3169
Zero-point energy: 1046 kJ/mol
Entropy at 298.15 K (vibrations below 60 cm^-1 counted as 60): 596.0 J/(mol K)
Rotational constants (GHz): 0.530, 0.171, 0.148